Calculated positions (Å), relaxed molecules. Atoms in the order of the SMILES, hydrogens last

C/C=N\CC(F)(F)F:

Bonds of each atom but hydrogen, with their lengths:
C1: C2 1.497, H9 1.090, H10 1.087, H11 1.090
C2: C1 1.497, N3 1.271, H12 1.088
N3: C2 1.271, C4 1.448
C4: N3 1.448, C5 1.508, H13 1.091, H14 1.092
C5: C4 1.508, F6 1.342, F7 1.332, F8 1.333
F6: C5 1.342
F7: C5 1.332
F8: C5 1.333

Double bond: C2=N3

Angles: C1–C2–N3 129°, C2–N3–C4 118°, N3–C4–C5 109°, C4–C5–F6 110°, C4–C5–F7 112°, C4–C5–F8 112°, F6–C5–F7 107°, F6–C5–F8 107°, F7–C5–F8 108°

atom x y z
C1 0.222 2.124 -0.311
C2 0.806 0.908 -0.961
N3 0.601 -0.317 -0.689
C4 -0.312 -0.640 0.388
C5 -0.410 -2.139 0.525
F6 -1.258 -2.450 1.518
F7 -0.868 -2.716 -0.585
F8 0.766 -2.694 0.818
H9 1.024 2.747 0.085
H10 -0.467 1.890 0.496
H11 -0.304 2.720 -1.057
H12 1.499 1.096 -1.778
H13 0.027 -0.255 1.351
H14 -1.323 -0.272 0.202

C[Si](C)(C)[C@H](Cl)CCc1ccco1:

Bonds of each atom but hydrogen, with their lengths:
C1: Si2 1.864, H14 1.091, H15 1.090, H16 1.089
Si2: C1 1.864, C3 1.868, C4 1.864, C5 1.893
C3: Si2 1.868, H17 1.090, H18 1.092, H19 1.092
C4: Si2 1.864, H20 1.091, H21 1.091, H22 1.091
C5: Si2 1.893, Cl6 1.814, C7 1.520, H23 1.092
Cl6: C5 1.814
C7: C5 1.520, C8 1.532, H24 1.091, H25 1.093
C8: C7 1.532, C9 1.483, H26 1.091, H27 1.089
C9: C8 1.483, C10 1.356, O13 1.366
C10: C9 1.356, C11 1.435, H28 1.075
C11: C10 1.435, C12 1.353, H29 1.075
C12: C11 1.353, O13 1.362, H30 1.074
O13: C9 1.366, C12 1.362

Aromatic bonds: C9:C10, C9:O13, C10:C11, C11:C12, C12:O13

Angles: C1–Si2–C3 110°, C1–Si2–C4 111°, C1–Si2–C5 109°, C3–Si2–C4 111°, C3–Si2–C5 107°, C4–Si2–C5 109°, Si2–C5–Cl6 108°, Si2–C5–C7 115°, Cl6–C5–C7 110°, C5–C7–C8 114°, C7–C8–C9 112°, C8–C9–C10 134°, C8–C9–O13 116°, C10–C9–O13 110°, C9–C10–C11 107°, C10–C11–C12 106°, C11–C12–O13 111°, C9–O13–C12 107°

atom x y z
C1 1.425 -2.924 -0.654
Si2 0.173 -2.019 0.389
C3 -1.532 -2.206 -0.350
C4 0.199 -2.634 2.148
C5 0.594 -0.173 0.374
Cl6 2.295 0.022 0.972
C7 -0.340 0.701 1.195
C8 -0.050 2.201 1.082
C9 -0.150 2.690 -0.315
C10 0.753 3.160 -1.211
C11 0.031 3.416 -2.424
C12 -1.254 3.075 -2.171
O13 -1.387 2.627 -0.892
H14 1.191 -3.988 -0.704
H15 1.437 -2.536 -1.673
H16 2.427 -2.814 -0.241
H17 -2.296 -1.717 0.255
H18 -1.799 -3.262 -0.428
H19 -1.577 -1.780 -1.354
H20 -0.546 -2.126 2.762
H21 -0.014 -3.703 2.184
H22 1.178 -2.471 2.600
H23 0.626 0.193 -0.654
H24 -0.296 0.402 2.243
H25 -1.359 0.515 0.845
H26 -0.752 2.748 1.713
H27 0.955 2.411 1.446
H28 1.803 3.301 -1.027
H29 0.418 3.800 -3.351
H30 -2.153 3.094 -2.758

O=C(O)CCC(=O)OCC(F)(F)F:

Bonds of each atom but hydrogen, with their lengths:
O1: C2 1.203
C2: O1 1.203, O3 1.346, C4 1.504
O3: C2 1.346, H14 0.965
C4: C2 1.504, C5 1.514, H15 1.090, H16 1.090
C5: C4 1.514, C6 1.503, H17 1.087, H18 1.091
C6: C5 1.503, O7 1.203, O8 1.347
O7: C6 1.203
O8: C6 1.347, C9 1.418
C9: O8 1.418, C10 1.507, H19 1.089, H20 1.088
C10: C9 1.507, F11 1.338, F12 1.330, F13 1.334
F11: C10 1.338
F12: C10 1.330
F13: C10 1.334

Double bonds: O1=C2, C6=O7

Angles: O1–C2–O3 123°, O1–C2–C4 125°, O3–C2–C4 112°, C2–C4–C5 111°, C4–C5–C6 111°, C5–C6–O7 126°, C5–C6–O8 111°, O7–C6–O8 123°, C6–O8–C9 114°, O8–C9–C10 107°, C9–C10–F11 109°, C9–C10–F12 112°, C9–C10–F13 112°, F11–C10–F12 108°, F11–C10–F13 108°, F12–C10–F13 108°

atom x y z
O1 -2.410 0.293 -1.010
C2 -2.669 0.876 0.010
O3 -3.911 0.938 0.524
C4 -1.679 1.631 0.853
C5 -0.268 1.448 0.335
C6 0.185 0.023 0.485
O7 -0.306 -0.797 1.216
O8 1.256 -0.232 -0.291
C9 1.742 -1.560 -0.183
C10 2.959 -1.653 -1.067
F11 3.452 -2.895 -1.003
F12 2.677 -1.390 -2.340
F13 3.920 -0.812 -0.682
H14 -4.479 0.434 -0.071
H15 -1.774 1.282 1.881
H16 -1.965 2.683 0.844
H17 -0.187 1.728 -0.712
H18 0.430 2.071 0.896
H19 2.028 -1.794 0.841
H20 0.997 -2.276 -0.523

NC(=O)c1ccc(-c2ccncc2)s1:

Bonds of each atom but hydrogen, with their lengths:
N1: C2 1.364, H15 1.004, H16 1.002
C2: N1 1.364, O3 1.217, C4 1.478
O3: C2 1.217
C4: C2 1.478, C5 1.373, S14 1.714
C5: C4 1.373, C6 1.413, H17 1.080
C6: C5 1.413, C7 1.376, H18 1.080
C7: C6 1.376, C8 1.464, S14 1.718
C8: C7 1.464, C9 1.395, C13 1.397
C9: C8 1.395, C10 1.388, H19 1.082
C10: C9 1.388, N11 1.335, H20 1.082
N11: C10 1.335, C12 1.335
C12: N11 1.335, C13 1.388, H21 1.082
C13: C8 1.397, C12 1.388, H22 1.079
S14: C4 1.714, C7 1.718

Double bond: C2=O3
Aromatic bonds: C4:C5, C4:S14, C5:C6, C6:C7, C7:S14, C8:C9, C8:C13, C9:C10, C10:N11, N11:C12, C12:C13

Angles: N1–C2–O3 123°, N1–C2–C4 116°, O3–C2–C4 121°, C2–C4–C5 131°, C2–C4–S14 118°, C5–C4–S14 112°, C4–C5–C6 112°, C5–C6–C7 113°, C6–C7–C8 127°, C6–C7–S14 111°, C8–C7–S14 121°, C7–C8–C9 122°, C7–C8–C13 121°, C9–C8–C13 117°, C8–C9–C10 119°, C9–C10–N11 124°, C10–N11–C12 116°, N11–C12–C13 124°, C8–C13–C12 119°, C4–S14–C7 92°

atom x y z
N1 0.718 4.163 -2.027
C2 1.398 3.105 -1.499
O3 2.613 3.058 -1.461
C4 0.567 2.021 -0.935
C5 -0.787 1.948 -0.720
C6 -1.176 0.720 -0.140
C7 -0.111 -0.122 0.083
C8 -0.144 -1.458 0.681
C9 0.960 -2.001 1.339
C10 0.858 -3.268 1.896
N11 -0.246 -4.018 1.852
C12 -1.298 -3.493 1.219
C13 -1.299 -2.241 0.620
S14 1.366 0.594 -0.423
H15 1.272 4.839 -2.521
H16 -0.242 4.062 -2.295
H17 -1.476 2.750 -0.938
H18 -2.191 0.477 0.137
H19 1.880 -1.440 1.434
H20 1.706 -3.699 2.412
H21 -2.187 -4.109 1.183
H22 -2.179 -1.891 0.102